**Computed isomers (isolated molecules, 298.15 K)**

**C7H7NO (±0.8 kJ/mol)**

{"isomer": "C#CC/N=C/C=C/C=O", "enthalpy_above_the_lowest_of_these_kj_per_mol": 0}
{"isomer": "C#CC/N=C/C=C\\C=O", "enthalpy_above_the_lowest_of_these_kj_per_mol": 12}
{"isomer": "C#CC/N=C\\C=C\\C=O", "enthalpy_above_the_lowest_of_these_kj_per_mol": 14}
{"isomer": "C#CC/N=C\\C=C/C=O", "enthalpy_above_the_lowest_of_these_kj_per_mol": 28}

**C5H9NO4 (±1.9 kJ/mol)**

{"isomer": "NCC(=O)OCCC(=O)O", "enthalpy_above_the_lowest_of_these_kj_per_mol": 0}
{"isomer": "NCCC(=O)OCC(=O)O", "enthalpy_above_the_lowest_of_these_kj_per_mol": 1}
{"isomer": "CC(=O)OCOC(=O)CN", "enthalpy_above_the_lowest_of_these_kj_per_mol": 28}
{"isomer": "COCC(=O)OCC(N)=O", "enthalpy_above_the_lowest_of_these_kj_per_mol": 69}
{"isomer": "CCCC(=O)OC[N+](=O)[O-]", "enthalpy_above_the_lowest_of_these_kj_per_mol": 301}

**C13H21N3O (±1.1 kJ/mol)**

{"isomer": "C1CC[C@@H](CCC[C@H]2CCc3nonc32)NC1", "enthalpy_above_the_lowest_of_these_kj_per_mol": 0}
{"isomer": "C1CC[C@@H](CCC[C@@H]2CCc3nonc32)NC1", "enthalpy_above_the_lowest_of_these_kj_per_mol": 2}

**C9H14F3O2P (±1 kJ/mol)**

{"isomer": "C=C[C@@H](OC/C=C/P(C)C)OC(F)(F)F", "enthalpy_above_the_lowest_of_these_kj_per_mol": 0}
{"isomer": "C=C[C@@H](OC/C=C\\P(C)C)OC(F)(F)F", "enthalpy_above_the_lowest_of_these_kj_per_mol": 3}

**C13H23ClNO3PS2 (±1.3 kJ/mol)**

{"isomer": "CP(C)[C@@H]1C[C@@](NOCCC[C@@H]2CS2)(C(=O)O)[C@H](Cl)CS1", "enthalpy_above_the_lowest_of_these_kj_per_mol": 0}
{"isomer": "CP(C)[C@@H]1C[C@@](NOCCC[C@@H]2CS2)(C(=O)O)[C@@H](Cl)CS1", "enthalpy_above_the_lowest_of_these_kj_per_mol": 7}
{"isomer": "CP(C)[C@@H]1C[C@@](NOCCC[C@H]2CS2)(C(=O)O)[C@H](Cl)CS1", "enthalpy_above_the_lowest_of_these_kj_per_mol": 16}
{"isomer": "CP(C)[C@@H]1C[C@](NOCCC[C@@H]2CS2)(C(=O)O)[C@@H](Cl)CS1", "enthalpy_above_the_lowest_of_these_kj_per_mol": 18}

**C10H14N4O4 (±1.2 kJ/mol)**

{"isomer": "NNc1ccnn1C(=O)O[C@@H]1CC[C@@H](C(=O)O)C1", "enthalpy_above_the_lowest_of_these_kj_per_mol": 0}
{"isomer": "NNc1ccnn1C(=O)O[C@@H]1CC[C@H](C(=O)O)C1", "enthalpy_above_the_lowest_of_these_kj_per_mol": 15}

**C13H19NO (±3 kJ/mol)**

{"isomer": "CC(C)(C)CC(=O)Cc1ccc(N)cc1", "enthalpy_above_the_lowest_of_these_kj_per_mol": 0}
{"isomer": "CC(=O)CNc1cccc(C(C)(C)C)c1", "enthalpy_above_the_lowest_of_these_kj_per_mol": 23}
{"isomer": "COc1ccc([C@@H]2N[C@H]2C(C)(C)C)cc1", "enthalpy_above_the_lowest_of_these_kj_per_mol": 151}

**C13H23N3O3 (±1.2 kJ/mol)**

{"isomer": "O=C(O)[C@@H]1C[C@@H]2NCN([C@@H](O)N3CCCCC3)[C@@H]2C1", "enthalpy_above_the_lowest_of_these_kj_per_mol": 0}
{"isomer": "O=C(O)[C@@H]1C[C@@H]2NCN([C@H](O)N3CCCCC3)[C@@H]2C1", "enthalpy_above_the_lowest_of_these_kj_per_mol": 1}
{"isomer": "O=C(O)[C@@H]1C[C@@H]2NCN([C@@H](O)N3CCCCC3)[C@H]2C1", "enthalpy_above_the_lowest_of_these_kj_per_mol": 48}
{"isomer": "O=C(O)[C@@H]1C[C@@H]2NCN([C@H](O)N3CCCCC3)[C@H]2C1", "enthalpy_above_the_lowest_of_these_kj_per_mol": 58}